# Conformers of C=CSc1ccc(C)c(C(=O)c2cnns2)c1 (computed, gas phase, atoms numbered as in the SMILES, hydrogens last, ±0.004 eV)

{"conformer": "1", "shape": "C1-C2-S3-C4 4°; C2-S3-C4-C5 -98°; C7-C9-C10-O11 -37°; C9-C10-C12-C13 -18°", "delta_e_ev": 0.000}
{"conformer": "2", "shape": "C1-C2-S3-C4 -139°; C2-S3-C4-C5 -149°; C7-C9-C10-O11 -36°; C9-C10-C12-C13 -22°", "delta_e_ev": 0.016}
{"conformer": "3", "shape": "C1-C2-S3-C4 -143°; C2-S3-C4-C5 34°; C7-C9-C10-O11 -36°; C9-C10-C12-C13 -21°", "delta_e_ev": 0.028}